Distorted molecules: computed positions (Å), relaxed positions (Å), forces (eV/Å, ±0.009) and work on the way back, half of force times distance (eV); atoms in the order of the SMILES, hydrogens last

C[S@@](=O)\C=C/C=C/C=C/c1ccc(N)cc1

atom x y z x0 y0 z0 Fx Fy Fz work
C1 -1.959 -4.616 3.808 -1.922 -4.630 3.796 0.391 -0.544 -0.723 0.015
S2 -2.911 -3.308 3.033 -2.889 -3.328 3.021 0.172 -0.837 -0.326 0.012
O3 -4.282 -3.503 3.532 -4.282 -3.506 3.498 -0.619 0.124 0.070 -0.001
C4 -2.205 -2.032 3.965 -2.197 -2.000 3.964 1.342 1.526 -1.495 0.031
C5 -1.469 -1.012 3.437 -1.502 -0.985 3.422 -0.908 -0.508 -0.363 0.011
C6 -1.155 -0.830 2.021 -1.148 -0.834 2.030 -0.045 -0.447 0.976 0.005
C7 -0.447 0.239 1.616 -0.421 0.214 1.583 -0.050 -0.850 -1.639 0.037
C8 -0.070 0.411 0.218 -0.046 0.406 0.207 1.045 1.994 0.615 0.004
C9 0.684 1.476 -0.203 0.693 1.455 -0.206 -0.713 -1.918 -1.541 0.019
C10 1.161 1.727 -1.605 1.139 1.736 -1.565 -0.636 0.293 3.208 0.072
C11 0.843 0.906 -2.644 0.834 0.918 -2.661 -0.368 -0.814 -1.468 0.009
C12 1.294 1.236 -3.915 1.291 1.217 -3.931 -0.887 -1.817 -0.606 0.023
C13 2.071 2.348 -4.148 2.073 2.355 -4.160 0.142 0.185 -1.752 0.011
N14 2.563 2.613 -5.436 2.585 2.618 -5.427 0.410 0.193 0.452 0.007
C15 2.372 3.181 -3.114 2.381 3.180 -3.078 -0.012 0.480 2.606 0.047
C16 1.915 2.865 -1.812 1.919 2.871 -1.808 0.594 0.613 -1.231 0.001
H17 -2.081 -4.600 4.873 -2.095 -4.600 4.871 -0.297 0.064 0.529 0.002
H18 -2.253 -5.583 3.390 -2.278 -5.571 3.386 -0.295 0.253 0.114 0.005
H19 -0.915 -4.492 3.569 -0.869 -4.484 3.562 0.419 0.242 -0.092 0.011
H20 -2.437 -2.044 4.978 -2.451 -2.032 5.018 -0.445 -0.102 1.743 0.037
H21 -1.170 -0.200 4.094 -1.165 -0.199 4.088 0.109 -0.169 0.052 0.000
H22 -1.461 -1.614 1.330 -1.486 -1.586 1.327 0.021 0.311 0.035 0.004
H23 -0.099 0.946 2.326 -0.087 0.962 2.296 0.209 0.650 0.516 -0.001
H24 -0.371 -0.301 -0.498 -0.383 -0.344 -0.501 -0.458 -0.879 -0.497 0.022
H25 0.981 2.169 0.519 1.005 2.176 0.544 0.489 1.137 1.015 0.023
H26 0.218 0.017 -2.502 0.231 0.031 -2.523 0.348 0.423 -0.091 0.006
H27 1.030 0.566 -4.760 1.047 0.565 -4.759 0.257 0.577 0.603 0.002
H28 2.824 3.570 -5.581 2.822 3.581 -5.593 0.095 0.172 0.047 0.001
H29 2.048 2.279 -6.219 2.051 2.229 -6.186 -0.438 -0.383 -0.158 0.006
H30 2.972 4.067 -3.210 2.986 4.063 -3.234 0.140 0.177 -0.384 0.005
H31 2.143 3.527 -0.978 2.167 3.526 -0.982 -0.011 -0.145 -0.213 0.000

Sum of the work: 0.427 eV. Energy above the relaxed shape: 0.422 eV

CO/C(CC(N)=O)=N/CN

atom x y z x0 y0 z0 Fx Fy Fz work
C1 1.916 -1.620 -1.427 1.909 -1.617 -1.434 -0.689 0.264 -0.035 0.003
O2 1.335 -1.504 -0.127 1.342 -1.507 -0.130 0.869 -0.709 0.288 0.004
C3 0.176 -0.901 -0.011 0.164 -0.867 -0.052 -1.633 2.159 -3.417 0.117
C4 -0.246 -0.743 1.369 -0.257 -0.770 1.387 -0.146 -0.858 1.241 0.024
C5 0.497 0.321 2.154 0.491 0.324 2.150 -0.729 1.334 -1.763 0.008
N6 0.440 1.563 1.561 0.444 1.548 1.579 0.135 -1.242 0.549 0.015
O7 1.041 0.085 3.191 1.061 0.087 3.196 0.658 -0.190 1.197 0.009
N8 -0.403 -0.420 -1.088 -0.401 -0.436 -1.106 1.087 -1.411 1.142 0.002
C9 -1.638 0.284 -1.011 -1.636 0.303 -1.006 -0.270 0.880 0.997 0.011
N10 -1.293 1.737 -0.856 -1.311 1.729 -0.888 -1.490 -0.311 0.100 0.013
H11 2.843 -2.122 -1.272 2.844 -2.148 -1.295 0.502 -0.426 0.081 0.005
H12 1.259 -2.160 -2.108 1.245 -2.167 -2.095 0.048 -0.029 0.150 0.001
H13 2.093 -0.639 -1.836 2.084 -0.629 -1.855 0.011 0.345 -0.142 0.003
H14 -1.311 -0.600 1.496 -1.323 -0.576 1.469 -0.174 0.195 -0.233 0.007
H15 -0.002 -1.679 1.835 -0.028 -1.706 1.888 0.058 -0.384 0.558 0.019
H16 0.852 2.302 2.076 0.888 2.300 2.074 0.254 0.567 0.250 0.004
H17 -0.105 1.748 0.729 -0.106 1.738 0.746 -0.145 -0.002 -0.145 -0.001
H18 -2.274 0.043 -0.136 -2.244 0.031 -0.139 0.294 -0.065 -0.279 0.005
H19 -2.236 0.071 -1.900 -2.218 0.080 -1.902 0.195 0.090 -0.061 0.002
H20 -2.170 2.290 -0.869 -2.162 2.278 -0.886 0.727 -0.453 0.062 0.005
H21 -0.800 2.001 -1.684 -0.783 2.005 -1.707 0.438 0.239 -0.540 0.010

Sum of the work: 0.264 eV. Energy above the relaxed shape: 0.265 eV

CS/C=C(\C)c1ccc(F)cc1

atom x y z x0 y0 z0 Fx Fy Fz work
C1 4.163 -0.632 -0.141 4.160 -0.662 -0.130 -1.104 -1.621 0.264 0.027
S2 3.108 0.806 -0.478 3.146 0.793 -0.446 1.058 -0.121 0.012 0.021
C3 1.574 0.072 -0.268 1.562 0.079 -0.264 -0.989 0.695 0.144 0.009
C4 0.435 0.771 -0.067 0.434 0.780 -0.053 0.706 0.315 0.421 0.004
C5 0.469 2.276 0.091 0.449 2.277 0.061 -1.721 0.001 -1.317 0.037
C6 -0.858 0.088 0.018 -0.870 0.088 0.027 -0.727 0.107 -0.418 0.002
C7 -0.999 -1.227 0.495 -0.980 -1.216 0.523 0.165 0.620 0.169 0.007
C8 -2.260 -1.817 0.549 -2.204 -1.867 0.581 3.689 -3.687 1.933 0.226
C9 -3.341 -1.198 0.145 -3.333 -1.196 0.144 -3.132 0.244 -0.685 -0.012
F10 -4.545 -1.826 0.195 -4.522 -1.819 0.203 0.362 0.127 0.066 0.005
C11 -3.287 0.053 -0.335 -3.275 0.098 -0.336 1.450 3.108 -1.019 0.079
C12 -2.027 0.747 -0.420 -2.040 0.733 -0.386 -1.197 -2.464 0.941 0.041
H13 4.019 -1.020 0.903 4.029 -1.011 0.891 0.122 0.526 -0.936 0.009
H14 3.949 -1.484 -0.848 3.922 -1.455 -0.834 -0.012 0.938 0.620 0.018
H15 5.188 -0.387 -0.290 5.194 -0.359 -0.276 0.689 0.500 -0.020 0.009
H16 1.523 -0.979 -0.397 1.527 -0.995 -0.406 0.069 -0.863 -0.151 0.008
H17 -0.294 2.625 0.806 -0.278 2.618 0.797 0.475 -0.188 -0.133 0.005
H18 0.201 2.758 -0.887 0.206 2.751 -0.892 0.146 -0.345 0.680 0.000
H19 1.434 2.650 0.323 1.437 2.626 0.358 0.868 0.185 0.491 0.008
H20 -0.116 -1.726 0.907 -0.100 -1.722 0.895 -0.511 0.011 -0.229 -0.003
H21 -2.312 -2.851 0.961 -2.295 -2.870 0.971 -0.158 0.926 -0.392 -0.012
H22 -4.179 0.548 -0.665 -4.179 0.590 -0.664 -0.257 0.099 -0.085 0.002
H23 -1.997 1.730 -0.798 -1.989 1.743 -0.766 0.007 0.888 -0.357 0.000

Sum of the work: 0.491 eV. Energy above the relaxed shape: 0.478 eV

FC(F)(F)N1CC1

atom x y z x0 y0 z0 Fx Fy Fz work
F1 -1.804 0.533 -1.335 -1.812 0.541 -1.370 1.171 0.592 -1.308 0.021
C2 -1.208 0.004 -0.253 -1.310 0.020 -0.254 -5.813 -0.661 -1.200 0.292
F3 -1.299 0.998 0.626 -1.364 0.992 0.682 0.836 -0.179 1.046 0.003
F4 -2.218 -0.885 0.085 -2.117 -0.950 0.161 1.681 -0.186 0.952 0.127
N5 -0.025 -0.618 -0.550 -0.026 -0.496 -0.501 -1.962 -1.742 1.765 -0.062
C6 0.990 0.260 -0.402 1.089 0.444 -0.385 2.057 9.707 -1.628 0.981
C7 0.909 -0.532 0.695 0.870 -0.589 0.652 2.063 -7.497 1.379 0.144
H8 1.723 0.310 -1.173 1.854 0.309 -1.134 0.684 -0.150 -0.078 0.043
H9 0.607 1.455 -0.014 0.853 1.464 -0.121 1.481 -3.248 -1.787 0.263
H10 1.574 -1.597 0.660 1.473 -1.482 0.665 -1.936 3.197 0.535 0.283
H11 0.524 -0.221 1.636 0.489 -0.252 1.605 -0.262 0.167 0.323 -0.003

Sum of the work: 2.091 eV. Energy above the relaxed shape: 2.264 eV

N#C[C@@H]1COC(=O)[C@@H]1CCO

atom x y z x0 y0 z0 Fx Fy Fz work
N1 -1.096 0.982 -2.483 -1.092 0.936 -2.446 0.522 6.830 -10.544 -0.351
C2 -1.161 0.399 -1.583 -1.076 0.287 -1.489 0.247 -8.524 13.200 1.108
C3 -1.008 -0.542 -0.247 -1.030 -0.531 -0.276 -1.740 5.067 -1.068 0.062
C4 -2.304 -0.427 0.558 -2.319 -0.395 0.543 -1.627 2.641 -0.696 0.060
O5 -2.037 0.758 1.472 -2.116 0.732 1.400 -2.905 -4.603 -2.363 0.260
C6 -0.709 0.891 1.667 -0.791 0.976 1.557 -4.839 -5.757 -7.024 0.340
O7 -0.551 1.792 2.255 -0.374 1.844 2.262 5.926 10.966 8.431 0.839
C8 0.046 0.033 0.779 0.016 -0.008 0.721 -0.971 0.495 -4.831 0.145
C9 1.274 0.576 0.051 1.295 0.608 0.180 -0.819 1.407 4.494 0.304
C10 2.113 -0.456 -0.517 2.214 -0.406 -0.473 4.263 0.951 1.187 0.265
O11 1.674 -1.144 -1.585 1.601 -1.091 -1.557 -0.897 -2.879 -0.109 -0.045
H12 -0.787 -1.458 -0.645 -0.837 -1.557 -0.575 0.649 -2.352 -0.632 0.078
H13 -3.249 -0.089 -0.085 -3.201 -0.202 -0.060 2.074 -1.076 1.486 0.129
H14 -2.494 -1.309 1.147 -2.475 -1.283 1.154 -0.208 -0.207 0.218 -0.004
H15 0.098 -0.794 1.343 0.268 -0.837 1.391 1.907 -3.431 2.066 0.285
H16 1.772 1.008 0.955 1.815 1.085 1.014 0.629 -0.277 -0.760 -0.020
H17 1.101 1.493 -0.493 1.047 1.401 -0.529 -0.587 -0.203 -0.797 0.040
H18 3.083 0.031 -0.741 3.135 0.084 -0.795 -0.223 0.207 -0.413 0.011
H19 2.522 -1.094 0.290 2.485 -1.183 0.243 -1.059 -0.507 -0.439 0.052
H20 1.482 -0.580 -2.293 1.439 -0.460 -2.262 -0.344 1.254 -1.406 0.061

Sum of the work: 3.619 eV. Energy above the relaxed shape: 3.717 eV